Electron affinities of radicals (computed, isolated molecules, 298.15 K, machine-learned potential, ±0.02 eV)

| radical | anion | electron affinity (eV) |
| --- | --- | --- |
| O=C1[CH]CC(B(O)O)N1 | O=C1[CH-]CC(B(O)O)N1 | 1.697 |
| O=C1CCC(B(O)O)[N]1 | O=C1CCC(B(O)O)[N-]1 | 2.867 |
| C=CC(=O)[CH]C(F)(F)F | C=CC(=O)[CH-]C(F)(F)F | 2.881 |
| [O]B(O)C1CCC(=O)N1 | O=C1CCC(B([O-])O)N1 | 3.249 |